**Calculated heats of reaction (isolated molecules, 298.15 K, machine-learned potential, ±0.7 kcal/mol)**

reaction	heat of reaction (kcal/mol)	Gibbs energy of reaction (kcal/mol)
CN(C)C1CCC(=O)O1 + ClCl (chlorine) = CN(C)C1OC(=O)CC1Cl + Cl (hydrogen chloride)	-26.8	-26.5
COC(=O)C1CC(Br)OC1=O + C (methane) = CC1CC(Br)OC1=O + COC=O (methyl formate)	5.8	3.8
COC(=O)C1CC(C#N)C(=O)O1 + ClCl (chlorine) = COC(=O)C1CC(Cl)(C#N)C(=O)O1 + Cl (hydrogen chloride)	-21.0	-20.2